Computed reaction enthalpies from bond strengths (gas phase, 298.15 K, bond dissociation enthalpies in kcal/mol, from a machine-learned potential, ±0.5 kcal/mol):

C#Cc1ccncc1CN + S (hydrogen sulfide) -> NCS + C#Cc1ccncc1 ((4-pyridyl)acetylene); broken C-C in C#Cc1ccncc1CN 98.2, S-H in S (hydrogen sulfide) 90.9; formed C-S in NCS 69.1, C-H in C#Cc1ccncc1 ((4-pyridyl)acetylene) 114.5; ΔH 189.1 - 183.6 = 5.5 kcal/mol